Isomers of C10H11NO2S, calculated (gas phase, 298.15 K, ±0.01 eV)

isomer	relative enthalpy (eV)
C[S@](=O)/N=C/C=C/Oc1ccccc1	0.000
C[S@](=O)/N=C/C=C\Oc1ccccc1	0.038
C[S@](=O)/N=C\C=C\Oc1ccccc1	0.189
C[S@](=O)/N=C\C=C/Oc1ccccc1	0.222